Enthalpies of isomers, computed (isolated molecules, 298.15 K, ±0.011 eV)

**C11H14O3S**

isomer: enthalpy above the lowest of these (eV)
C=C[C@H](OC/C=C/[S@](C)=O)c1ccco1: 0.000
C=C[C@H](OC/C=C/[S@@](C)=O)c1ccco1: 0.012
C=C[C@H](OC/C=C\[S@@](C)=O)c1ccco1: 0.072
C=C[C@H](OC/C=C\[S@](C)=O)c1ccco1: 0.093

**C13H20N4O2S**

COC(=O)[C@H]1N[C@H]2NCCC[C@H]2[C@@H]1[C@@H](C)c1cnsn1: 0.000
COC(=O)[C@H]1N[C@H]2NCCC[C@@H]2[C@@H]1[C@H](C)c1cnsn1: 0.141
COC(=O)[C@H]1N[C@H]2NCCC[C@H]2[C@H]1[C@H](C)c1cnsn1: 0.150
COC(=O)[C@H]1N[C@H]2NCCC[C@@H]2[C@H]1[C@H](C)c1cnsn1: 0.176

**C8H12N2OS**

CO/C(CN)=N/Cc1cccs1: 0.000
CO/C(CN)=N\Cc1cccs1: 0.152